## Acidities of C=NCB(O)O, calculated (gas phase, 298.15 K, ±1.8 kJ/mol)

ion formed    atom  deprotonation enthalpy (kJ/mol)
C=NCB([O-])O  O     1496.0